Relaxed molecules, calculated positions (Å). Atoms in the order of the SMILES, hydrogens last

Nc1ccc(-c2cc[nH]c(=O)c2)cc1:

atom x y z
N1 -1.13 3.21 -2.92
C2 -0.79 2.20 -2.03
C3 0.44 1.54 -2.14
C4 0.80 0.56 -1.22
C5 -0.05 0.22 -0.16
C6 0.33 -0.83 0.80
C7 -0.07 -0.71 2.17
C8 0.28 -1.68 3.05
N9 1.00 -2.76 2.64
C10 1.44 -2.97 1.33
O11 2.08 -3.97 1.05
C12 1.05 -1.92 0.41
C13 -1.27 0.89 -0.06
C14 -1.64 1.86 -0.98
H15 -2.12 3.38 -3.01
H16 -0.69 3.14 -3.83
H17 1.12 1.80 -2.94
H18 1.76 0.08 -1.32
H19 -0.62 0.16 2.52
H20 0.03 -1.65 4.10
H21 1.25 -3.48 3.29
H22 1.34 -2.07 -0.62
H23 -1.95 0.64 0.74
H24 -2.59 2.36 -0.88

Bonds of each atom but hydrogen, with their lengths:
N1: C2 1.39, H15 1.01, H16 1.01
C2: N1 1.39, C3 1.40, C14 1.39
C3: C2 1.40, C4 1.39, H17 1.08
C4: C3 1.39, C5 1.40, H18 1.08
C5: C4 1.40, C6 1.47, C13 1.40
C6: C5 1.47, C7 1.43, C12 1.36
C7: C6 1.43, C8 1.36, H19 1.09
C8: C7 1.36, N9 1.36, H20 1.08
N9: C8 1.36, C10 1.40, H21 1.00
C10: N9 1.40, O11 1.22, C12 1.45
O11: C10 1.22
C12: C6 1.36, C10 1.45, H22 1.08
C13: C5 1.40, C14 1.39, H23 1.08
C14: C2 1.39, C13 1.39, H24 1.08

CC#CC(=O)CC(=O)c1ccc(F)cc1:

atom x y z
C1 -3.12 -2.81 1.58
C2 -2.58 -2.02 0.49
C3 -2.13 -1.34 -0.42
C4 -1.52 -0.57 -1.47
O5 -2.08 0.36 -2.01
C6 -0.11 -0.99 -1.84
C7 0.85 -0.87 -0.66
O8 1.26 -1.87 -0.11
C9 1.26 0.49 -0.21
C10 2.15 0.59 0.86
C11 2.57 1.82 1.32
C12 2.07 2.96 0.70
F13 2.46 4.16 1.14
C14 1.18 2.90 -0.36
C15 0.77 1.65 -0.81
H16 -3.64 -2.17 2.29
H17 -3.84 -3.53 1.19
H18 -2.33 -3.35 2.09
H19 0.22 -0.37 -2.68
H20 -0.12 -2.04 -2.12
H21 2.52 -0.32 1.31
H22 3.26 1.92 2.14
H23 0.82 3.81 -0.80
H24 0.07 1.60 -1.63

Bonds of each atom but hydrogen, with their lengths:
C1: C2 1.45, H16 1.09, H17 1.09, H18 1.08
C2: C1 1.45, C3 1.22
C3: C2 1.22, C4 1.44
C4: C3 1.44, O5 1.21, C6 1.52
O5: C4 1.21
C6: C4 1.52, C7 1.53, H19 1.09, H20 1.09
C7: C6 1.53, O8 1.21, C9 1.49
O8: C7 1.21
C9: C7 1.49, C10 1.40, C15 1.39
C10: C9 1.40, C11 1.38, H21 1.08
C11: C10 1.38, C12 1.39, H22 1.08
C12: C11 1.39, F13 1.34, C14 1.39
F13: C12 1.34
C14: C12 1.39, C15 1.39, H23 1.07
C15: C9 1.39, C14 1.39, H24 1.08

N[SiH2]COC(F)(F)F:

atom x y z
N1 1.08 1.91 1.23
Si2 1.04 1.30 -0.36
C3 -0.32 0.04 -0.71
O4 -0.09 -1.09 0.16
C5 -1.01 -2.06 0.09
F6 -1.12 -2.58 -1.14
F7 -2.23 -1.63 0.44
F8 -0.66 -3.03 0.92
H9 1.40 1.34 1.99
H10 0.40 2.58 1.54
H11 2.33 0.63 -0.63
H12 0.79 2.41 -1.29
H13 -1.31 0.46 -0.50
H14 -0.30 -0.29 -1.75

Bonds of each atom but hydrogen, with their lengths:
N1: Si2 1.70, H9 1.00, H10 1.00
Si2: N1 1.70, C3 1.89, H11 1.48, H12 1.47
C3: Si2 1.89, O4 1.44, H13 1.10, H14 1.09
O4: C3 1.44, C5 1.34
C5: O4 1.34, F6 1.34, F7 1.34, F8 1.32
F6: C5 1.34
F7: C5 1.34
F8: C5 1.32

C#C/C(C)=C/F:

atom x y z
C1 2.26 0.85 0.61
C2 1.19 0.34 0.36
C3 -0.09 -0.20 0.03
C4 -1.09 0.68 -0.65
C5 -0.32 -1.48 0.35
F6 -1.50 -2.06 0.08
H7 3.20 1.28 0.84
H8 -1.31 1.54 -0.02
H9 -2.01 0.14 -0.85
H10 -0.69 1.05 -1.59
H11 0.37 -2.14 0.84

Bonds of each atom but hydrogen, with their lengths:
C1: C2 1.21, H7 1.06
C2: C1 1.21, C3 1.43
C3: C2 1.43, C4 1.50, C5 1.34
C4: C3 1.50, H8 1.09, H9 1.09, H10 1.09
C5: C3 1.34, F6 1.34, H11 1.07
F6: C5 1.34